**Geometry (calculated, gas phase, Å, at the energy minimum)**

C[P@](CS(N)(=O)=O)c1nccc2ccccc12, C11H13N2O2PS:

Rotational constants (GHz): 0.962, 0.201, 0.180

30
C[P@](CS(N)(=O)=O)c1nccc2ccccc12
H 1.6989 -3.7147 2.5290
H 2.7030 -2.7008 1.6195
P 0.9562 -1.0090 -0.0882
H -3.6928 -0.2480 0.7833
H -3.6496 2.2225 0.6205
N -1.6765 -0.5065 0.4000
S 1.3497 -3.9309 0.3341
H -0.4626 -2.6214 1.0730
H 1.4236 -0.0028 -2.2474
C -1.5182 2.2942 0.2257
H 1.7787 1.5191 -0.2602
C 0.1420 -2.6436 0.1687
O 2.2462 -3.8070 -0.7712
C -0.3635 1.4916 0.0651
C 1.0662 -0.9780 -1.9206
H 0.0985 -1.1779 -2.3796
C -1.4064 3.7021 0.1305
C -0.5199 0.0708 0.1478
C 0.9677 3.4872 -0.2536
N 2.2192 -3.5864 1.6741
C -0.1890 4.2845 -0.1088
C -2.7462 1.6434 0.4872
H -0.5007 -2.9281 -0.6647
C 0.8845 2.1207 -0.1677
H -0.1078 5.3597 -0.1799
H 1.7819 -1.7399 -2.2235
C -2.7727 0.2802 0.5746
O 0.6609 -5.1481 0.6063
H 1.9237 3.9598 -0.4272
H -2.2949 4.3070 0.2534

c1ccc(-c2cc[nH]n2)cc1, C9H8N2:

Rotational constants (GHz): 3.589, 0.691, 0.580

19
c1ccc(-c2cc[nH]n2)cc1
H 0.6374 1.9379 -2.9683
H 1.5329 0.2177 -1.4585
C 1.5969 -2.3372 1.7566
C 0.3580 -0.8054 0.7504
C 1.5857 -1.5054 0.6635
N 0.4389 -2.1133 2.4151
C 0.0547 1.6187 -2.1156
H -2.9032 2.1957 -0.5759
C 0.5594 0.6452 -1.2616
C -1.4305 0.7891 0.0818
N -0.3319 -1.1872 1.8263
C -1.9325 1.7618 -0.7712
C -0.1764 0.2194 -0.1550
C -1.1929 2.1812 -1.8734
H 2.3191 -3.0521 2.1075
H 0.1184 -2.5448 3.2608
H -1.5858 2.9388 -2.5367
H 2.3514 -1.4203 -0.0851
H -1.9996 0.4604 0.9391

N#Cc1cccs1, C5H3NS:

Rotational constants (GHz): 5.433, 1.823, 1.365

10
N#Cc1cccs1
C -0.6561 -0.8696 -1.2882
H -1.0597 -1.4269 -2.1162
C 1.9579 0.8751 0.9194
H -0.7824 0.8048 1.5963
H -2.3923 -0.4529 -0.0737
N 2.8759 1.3415 1.4514
S 1.0164 -0.5432 -1.2228
C 0.8379 0.3009 0.2640
C -0.4691 0.3231 0.6841
C -1.3283 -0.3529 -0.2143

COc1ccc(CC(=O)/C=C(/O)N(C)C)cc1, C13H17NO3:

Rotational constants (GHz): 0.835, 0.225, 0.215

34
COc1ccc(CC(=O)/C=C(/O)N(C)C)cc1
H -1.9585 -1.3804 -1.4939
O -2.5074 0.6402 1.0368
H -0.1502 0.1674 2.7453
C 0.8232 -2.1415 0.4892
H -2.2946 3.8386 -2.4888
C 0.5096 -0.4372 2.1365
O 4.0646 -0.7681 1.5744
H -3.4244 3.3400 -1.2171
O -2.5645 0.3768 -3.1590
H -3.5179 2.5960 -2.8160
C -2.1703 0.6512 -1.8850
H 4.7862 -1.3914 -0.2689
H 0.4210 -2.8808 -0.1916
H 5.9509 -1.2165 1.0616
C -1.5388 -1.5316 1.1593
C -0.0418 -1.3905 1.2720
H -0.5083 3.2778 -0.8822
C -2.0824 -0.3234 0.4095
H 2.8462 -2.5766 -0.0659
C 2.2074 -1.9698 0.5564
H 4.8482 -2.6096 1.0284
C -2.0264 -0.4036 -1.0381
H -1.7862 -2.4515 0.6296
H -1.5462 2.5313 0.3650
C 1.8779 -0.2529 2.2161
C 4.9519 -1.5476 0.7986
C -1.0124 2.3629 -0.5698
C -2.8365 2.9913 -2.0692
H -0.2716 1.5833 -0.4081
N -1.9024 1.9621 -1.6405
C 2.7353 -1.0207 1.4241
H 2.3084 0.4772 2.8863
H -2.0020 -1.5489 2.1441
H -2.1881 1.0463 -3.7389

C=C[C@H](CC(C)=O)OC/C=C/CCl, C10H15ClO2:

Rotational constants (GHz): 0.841, 0.344, 0.272

28
C=C[C@H](CC(C)=O)OC/C=C/CCl
C -0.7080 1.6215 2.5082
C 0.3262 -1.6156 1.7336
C 1.7311 -2.6853 -0.1484
C 0.4363 -2.6314 0.6082
H 1.4770 3.2456 -2.7576
H -0.9023 2.2574 3.3588
C 0.3888 1.5992 -1.9154
H -0.2403 2.0629 1.6387
H -2.0747 1.1669 0.0660
H 1.6979 -3.4664 -0.9011
C -1.4211 0.5407 -0.5525
H 1.1403 1.2126 -1.2402
H 1.2592 -1.0733 1.8841
H 2.5603 -2.8554 0.5391
H -1.4985 -0.1038 3.4035
H -2.0277 -0.2926 -0.9280
H 0.0733 -2.1449 2.6529
H -1.6502 1.7158 -2.3848
Cl 1.8993 1.4215 -4.1538
C -0.8991 1.3388 -1.6988
H -1.6853 -1.1941 1.1801
C 0.8581 2.4091 -3.0690
O -0.3483 0.0396 0.2146
H 0.0317 2.7717 -3.6725
H 1.8941 -1.7150 -0.6197
C -0.7753 -0.6208 1.3936
C -1.0321 0.3309 2.5262
O -0.5107 -3.3357 0.3342